# Bond strengths of C=CC(=C=O)CCCl, calculated (gas phase, 298.15 K, ±0.02 eV)

bond: radicals formed | bond dissociation enthalpy (eV)
C-C: [CH2]C(=C=O)C=C + [CH2]Cl | 3.429
C-C: C=C[C]=C=O + [CH2]CCl | 3.681
C-Cl: [CH2]CC(=C=O)C=C + chlorine atom, [Cl] | 3.684
C-H: C=CC(=C=O)[CH]CCl + hydrogen atom, [H] | 3.895
C-H: C=CC(=C=O)C[CH]Cl + hydrogen atom, [H] | 4.248
C-C: vinyl radical, [CH]=C + O=C=[C]CCCl | 4.541
C-H: C=[C]C(=C=O)CCCl + hydrogen atom, [H] | 4.556
C-H: [CH]=CC(=C=O)CCCl + hydrogen atom, [H] | 4.831